Effects of one substituent, calculated (isolated molecules, 298.15 K, from a machine-learned potential, ±0.02 eV)

**Bond dissociation enthalpy**

substituent: molecule, product, bond dissociation enthalpy (eV)
- bromo: O=C(OCCc1ccccc1)C(O)Br, O=[C]C(O)Br + [O]CCc1ccccc1, 4.474
- methoxy: COC(O)C(=O)OCCc1ccccc1, COC(O)[C]=O + [O]CCc1ccccc1, 4.466
- hydroxymethyl: O=C(OCCc1ccccc1)C(O)CO, O=[C]C(O)CO + [O]CCc1ccccc1, 4.456
- mercapto: O=C(OCCc1ccccc1)C(O)S, O=[C]C(O)S + [O]CCc1ccccc1, 4.403
- ethyl: CCC(O)C(=O)OCCc1ccccc1, CCC(O)[C]=O + [O]CCc1ccccc1, 4.463

substituent: molecule, product, bond dissociation enthalpy (eV)
- dimethylamino: CC(C)CC(O)CN(C)C, CC(C)C[C](O)CN(C)C + [H], 4.022
- vinyl: C=CCC(O)CC(C)C, C=CC[C](O)CC(C)C + [H], 4.033
- hydroxymethyl: CC(C)CC(O)CCO, CC(C)C[C](O)CCO + [H], 4.013
- formyl: CC(C)CC(O)CC=O, CC(C)C[C](O)CC=O + [H], 4.057
- cyclopropyl: CC(C)CC(O)CC1CC1, CC(C)C[C](O)CC1CC1 + [H], 4.049

**Hydrogenation of the C=C bond with [H][H]**

substituent: molecule, product, reaction enthalpy (eV)
- ethyl: C=C(C)CC, CCC(C)C, -1.209
- cyanomethyl: C=C(C)CC#N, CC(C)CC#N, -1.286
- 2-oxopropyl: C=C(C)CC(C)=O, CC(=O)CC(C)C, -1.255
- aminomethyl: C=C(C)CN, CC(C)CN, -1.218
- carbamoyl: C=C(C)C(N)=O, CC(C)C(N)=O, -1.237